Calculated positions (Å), a relaxed molecule. Atoms in the order of the SMILES, hydrogens last

atom,x (Å),y (Å),z (Å)
C1,4.443,0.395,-1.223
S2,3.118,1.464,-0.630
C3,2.603,0.491,0.801
N4,2.022,-0.784,0.420
C5,0.783,-0.815,0.190
O6,-0.027,0.280,0.259
C7,-1.390,0.058,0.207
C8,-2.140,0.924,-0.577
C9,-3.518,0.765,-0.630
C10,-4.138,-0.253,0.089
C11,-3.373,-1.109,0.871
C12,-1.992,-0.954,0.943
H13,4.829,0.844,-2.134
H14,4.060,-0.597,-1.442
H15,5.243,0.333,-0.488
H16,1.909,1.127,1.351
H17,3.479,0.295,1.417
H18,0.286,-1.731,-0.110
H19,-1.635,1.701,-1.131
H20,-4.108,1.435,-1.237
H21,-5.210,-0.376,0.042
H22,-3.849,-1.895,1.442
H23,-1.396,-1.597,1.575

Bonds of each atom but hydrogen, with their lengths:
C1: S2 1.803, H13 1.087, H14 1.086, H15 1.088
S2: C1 1.803, C3 1.805
C3: S2 1.805, N4 1.452, H16 1.090, H17 1.089
N4: C3 1.452, C5 1.261
C5: N4 1.261, O6 1.364, H18 1.084
O6: C5 1.364, C7 1.382
C7: O6 1.382, C8 1.388, C12 1.389
C8: C7 1.388, C9 1.388, H19 1.080
C9: C8 1.388, C10 1.392, H20 1.080
C10: C9 1.392, C11 1.389, H21 1.080
C11: C10 1.389, C12 1.392, H22 1.082
C12: C7 1.389, C11 1.392, H23 1.081

Double bond: N4=C5
Aromatic bonds: C7:C8, C7:C12, C8:C9, C9:C10, C10:C11, C11:C12

SMILES: CSC/N=C\Oc1ccccc1